Electron affinities of radicals (computed, isolated molecules, 298.15 K, machine-learned potential, ±2 kJ/mol):

radical: anion, electron affinity (kJ/mol)
CC(C)(C)[CH]S(C)(=O)=O: CC(C)(C)[CH-]S(C)(=O)=O, 194
[CH2]S(=O)(=O)CC(C)(C)C: [CH2-]S(=O)(=O)CC(C)(C)C, 215
[NH]CCC1CC1: [NH-]CCC1CC1, 69